**Reaction enthalpies from bond strengths, computed (gas phase, 298.15 K, bond dissociation enthalpies in kJ/mol, machine-learned potential, ±2 kJ/mol)**

CC(=O)Nc1cncc(N)c1 + methane, C -> CC(=O)Nc1cncc(C)c1 + ammonia, N; broken C-N in CC(=O)Nc1cncc(N)c1 438.4, C-H in methane, C 438.0; formed C-C in CC(=O)Nc1cncc(C)c1 435.1, N-H in ammonia, N 448.6; ΔH 876.4 - 883.7 = -7.3 kJ/mol

COc1ccc(CC=NO)cc1 + chlorine, ClCl -> COc1ccc(C(Cl)C=NO)cc1 + hydrogen chloride, Cl; broken C-H in COc1ccc(CC=NO)cc1 330.3, Cl-Cl in chlorine, ClCl 242.0; formed C-Cl in COc1ccc(C(Cl)C=NO)cc1 257.1, H-Cl in hydrogen chloride, Cl 431.1; ΔH 572.3 - 688.2 = -115.9 kJ/mol